Acidities (computed, isolated molecules, 298.15 K, from a machine-learned potential, ±0.5 kcal/mol)

CS(=O)(=O)CNS(=O)(=O)CS(C)(=O)=O:

ion formed	atom	deprotonation enthalpy (kcal/mol)
CS(=O)(=O)C[N-]S(=O)(=O)CS(C)(=O)=O	N	319.0
CS(=O)(=O)[CH-]S(=O)(=O)NCS(C)(=O)=O	C	325.0
[CH2-]S(=O)(=O)CNS(=O)(=O)CS(C)(=O)=O	C	344.9
[CH2-]S(=O)(=O)CS(=O)(=O)NCS(C)(=O)=O	C	346.6
CS(=O)(=O)[CH-]NS(=O)(=O)CS(C)(=O)=O	C	347.2

N#CN(C(=O)O)C1CO1:

ion formed	atom	deprotonation enthalpy (kcal/mol)
N#CN(C(=O)[O-])C1CO1	O	318.5

NC1CCN(S)C1:

ion formed	atom	deprotonation enthalpy (kcal/mol)
NC1CCN([S-])C1	S	351.2
[NH-]C1CCN(S)C1	N	387.4